# Calculated enthalpies of isomers (isolated molecules, 298.15 K, ±0.9 kJ/mol)

## C8H16FN

isomer: enthalpy above the lowest of these (kJ/mol)
CN(/C=C\F)CC(C)(C)C: 0
CN(/C=C/F)CC(C)(C)C: 0

## C11H14O3S

C[S@@](=O)C[C@H](Cc1ccccc1)C(=O)O: 8
C[S@@](=O)C[C@@H](Cc1ccccc1)C(=O)O: 0